Enthalpies of isomers, calculated (isolated molecules, 298.15 K):

C8H14BrF3N2S2 (±0.3 kcal/mol)

isomer: relative enthalpy (kcal/mol)
CN(N)[C@@]1(S)S[C@](C)(C(F)(F)F)CC[C@@H]1Br: 0.0
CN(N)[C@@]1(S)S[C@@](C)(C(F)(F)F)CC[C@H]1Br: 0.5
CN(N)[C@@]1(S)S[C@@](C)(C(F)(F)F)CC[C@@H]1Br: 0.8
CN(N)[C@@]1(S)S[C@](C)(C(F)(F)F)CC[C@H]1Br: 1.4

C12H18N2O (±0.2 kcal/mol)

CC(C)[C@@H]1c2nonc2C[C@@H]2CCC[C@H]21: 0.0
CC(C)[C@@H]1c2nonc2C[C@H]2CCC[C@H]21: 1.5
CC(C)[C@@H]1c2nonc2C[C@@H]2CCC[C@@H]21: 1.8
CC(C)[C@@H]1c2nonc2C[C@H]2CCC[C@@H]21: 3.0

C9H10F3NO3 (±0.7 kcal/mol)

Nc1ccc(C(O)(O)COC(F)(F)F)cc1: 0.0
N[C@@](O)(COC(F)(F)F)Oc1ccccc1: 8.5
N[C@@](O)(COc1ccccc1)OC(F)(F)F: 9.0

C15H18ClN3O3 (±0.3 kcal/mol)

CN[C@@H](c1cc(Cl)c2cc(OC)cnc2c1)[C@H](OC)C(N)=O: 0.0
CN[C@@H](c1cc(Cl)c2cc(OC)cnc2c1)[C@@H](OC)C(N)=O: 2.3

C9H13BrClF3OSi (±0.3 kcal/mol)

C[Si](C)(C)/C=C/[C@@]1(OC(F)(F)F)[C@H](Cl)[C@H]1Br: 0.0
C[Si](C)(C)/C=C/[C@@]1(OC(F)(F)F)[C@@H](Cl)[C@@H]1Br: 0.1
C[Si](C)(C)/C=C\[C@@]1(OC(F)(F)F)[C@@H](Cl)[C@@H]1Br: 2.1
C[Si](C)(C)/C=C\[C@@]1(OC(F)(F)F)[C@H](Br)[C@@H]1Cl: 5.4

C5H9NO3S (±0.5 kcal/mol)

CO[C@@H]1CS[C@H](C(=O)O)N1: 0.0
C[S@@](=O)CC(=N)CC(=O)O: 5.6
CC(=O)O[C@@H]1N[C@H]1[S@@](C)=O: 33.6
CC(=O)C/C(=N/O)[S@@](C)=O: 52.5

C15H17NO (±0.7 kcal/mol)

Nc1ccc(Cc2cccc(CCO)c2)cc1: 0.0
CC(=O)N/C=C/C=C/C=C/Cc1ccccc1: 20.5
COc1ccc([C@@H]2C=CCC[C@H]2CC#N)cc1: 22.0
C=CO[C@@H](/C=C/c1ccc(C#N)cc1)C(C)C: 36.8
C=C[C@@H](Cc1ccccc1)OC/C=C/CC#N: 44.1

C17H15BrN4O (±0.3 kcal/mol)

CC(=O)c1cccc2[nH]nc(/C=C\N(N)c3ccc(Br)cc3)c12: 0.0
CC(=O)c1cccc2[nH]nc(/C=C/N(N)c3ccc(Br)cc3)c12: 1.2